**Conformers, calculated (gas phase, atoms numbered as in the SMILES, hydrogens last, machine-learned potential, ±0.1 kcal/mol)**

**O=CCC(=O)OC(=O)CCc1ccccc1**

conformer: shape | relative energy (kcal/mol)
- 1: O1-C2-C3-C4 0°; C2-C3-C4-O5 126°; C3-C4-O6-C7 -26°; C4-O6-C7-O8 -29°; O6-C7-C9-C10 -166° | 0.00
- 2: O1-C2-C3-C4 9°; C2-C3-C4-O5 127°; C3-C4-O6-C7 -21°; C4-O6-C7-O8 -26°; O6-C7-C9-C10 179° | 0.26
- 3: O1-C2-C3-C4 2°; C2-C3-C4-O5 -97°; C3-C4-O6-C7 -161°; C4-O6-C7-O8 -142°; O6-C7-C9-C10 143° | 0.46
- 4: O1-C2-C3-C4 -3°; C2-C3-C4-O5 96°; C3-C4-O6-C7 161°; C4-O6-C7-O8 139°; O6-C7-C9-C10 -133° | 0.46
- 5: O1-C2-C3-C4 1°; C2-C3-C4-O5 -102°; C3-C4-O6-C7 -161°; C4-O6-C7-O8 -146°; O6-C7-C9-C10 160° | 1.10

**O=CCC(=O)OC(=O)C[N+](=O)[O-]**

- 1: O1-C2-C3-C4 -14°; C2-C3-C4-O5 -127°; C3-C4-O6-C7 25°; C4-O6-C7-O8 25°; O6-C7-C9-N10 -168° | 0.00
- 2: O1-C2-C3-C4 2°; C2-C3-C4-O5 -99°; C3-C4-O6-C7 -158°; C4-O6-C7-O8 -151°; O6-C7-C9-N10 158° | 0.67
- 3: O1-C2-C3-C4 -14°; C2-C3-C4-O5 -128°; C3-C4-O6-C7 26°; C4-O6-C7-O8 21°; O6-C7-C9-N10 -47° | 1.30
- 4: O1-C2-C3-C4 -138°; C2-C3-C4-O5 -5°; C3-C4-O6-C7 166°; C4-O6-C7-O8 127°; O6-C7-C9-N10 -42° | 1.45
- 5: O1-C2-C3-C4 -137°; C2-C3-C4-O5 -27°; C3-C4-O6-C7 44°; C4-O6-C7-O8 8°; O6-C7-C9-N10 180° | 2.24

**O=CCC(=O)OC(=O)Cc1ccc([N+](=O)[O-])cc1**

- 1: O1-C2-C3-C4 -16°; C2-C3-C4-O5 -129°; C3-C4-O6-C7 24°; C4-O6-C7-O8 26°; O6-C7-C9-C10 177° | 0.00
- 2: O1-C2-C3-C4 0°; C2-C3-C4-O5 -97°; C3-C4-O6-C7 -168°; C4-O6-C7-O8 -120°; O6-C7-C9-C10 -150° | 0.76
- 3: O1-C2-C3-C4 0°; C2-C3-C4-O5 99°; C3-C4-O6-C7 161°; C4-O6-C7-O8 140°; O6-C7-C9-C10 -147° | 0.89
- 4: O1-C2-C3-C4 125°; C2-C3-C4-O5 2°; C3-C4-O6-C7 163°; C4-O6-C7-O8 137°; O6-C7-C9-C10 -38° | 1.31
- 5: O1-C2-C3-C4 133°; C2-C3-C4-O5 6°; C3-C4-O6-C7 -166°; C4-O6-C7-O8 -139°; O6-C7-C9-C10 40° | 1.56

**C#CCC(=O)OC(C)C**

- 1: C2-C3-C4-O5 -120°; C3-C4-O6-C7 -178°; C4-O6-C7-C8 -158° | 0.00
- 2: C2-C3-C4-O5 -1°; C3-C4-O6-C7 179°; C4-O6-C7-C8 158° | 0.00
- 3: C2-C3-C4-O5 -125°; C3-C4-O6-C7 179°; C4-O6-C7-C8 -83° | 0.07
- 4: C2-C3-C4-O5 -1°; C3-C4-O6-C7 179°; C4-O6-C7-C8 -64° | 2.42

**C#CCC(=O)O[C@H](C)CC(=O)OC**

- 1: C2-C3-C4-O5 157°; C3-C4-O6-C7 -174°; C4-O6-C7-C8 -84°; O6-C7-C9-C10 -63°; C7-C9-C10-O11 -25° | 0.00
- 2: C2-C3-C4-O5 9°; C3-C4-O6-C7 -175°; C4-O6-C7-C8 -84°; O6-C7-C9-C10 -65°; C7-C9-C10-O11 -21° | 0.04
- 3: C2-C3-C4-O5 -143°; C3-C4-O6-C7 -180°; C4-O6-C7-C8 -163°; O6-C7-C9-C10 50°; C7-C9-C10-O11 80° | 0.16
- 4: C2-C3-C4-O5 -132°; C3-C4-O6-C7 179°; C4-O6-C7-C8 -83°; O6-C7-C9-C10 -169°; C7-C9-C10-O11 9° | 0.55
- 5: C2-C3-C4-O5 -4°; C3-C4-O6-C7 179°; C4-O6-C7-C8 -82°; O6-C7-C9-C10 -171°; C7-C9-C10-O11 12° | 0.64

**C#CCC(=O)O[C@H](C)CC(N)=O**

- 1: C2-C3-C4-O5 -169°; C3-C4-O6-C7 178°; C4-O6-C7-C8 -83°; O6-C7-C9-C10 68°; C7-C9-C10-N11 -69° | 0.00
- 2: C2-C3-C4-O5 -4°; C3-C4-O6-C7 179°; C4-O6-C7-C8 -164°; O6-C7-C9-C10 -145°; C7-C9-C10-N11 77°; hydrogen bond N11-H···O5 2.24 Å | 0.44
- 3: C2-C3-C4-O5 -131°; C3-C4-O6-C7 179°; C4-O6-C7-C8 -164°; O6-C7-C9-C10 -145°; C7-C9-C10-N11 78°; hydrogen bond N11-H···O5 2.25 Å | 0.62
- 4: C2-C3-C4-O5 125°; C3-C4-O6-C7 178°; C4-O6-C7-C8 -162°; O6-C7-C9-C10 -145°; C7-C9-C10-N11 77°; hydrogen bond N11-H···O5 2.23 Å | 0.67
- 5: C2-C3-C4-O5 -111°; C3-C4-O6-C7 -178°; C4-O6-C7-C8 -161°; O6-C7-C9-C10 -173°; C7-C9-C10-N11 -169° | 1.60